## Calculated conformers of CSC(=O)[C@@]1(O)[C@H](CCO)CS[C@H]1S(C)(=O)=O (gas phase, atoms numbered as in the SMILES, hydrogens last, machine-learned potential, ±0.4 kJ/mol)

conformer,shape,relative energy (kJ/mol)
1,C1-S2-C3-O4 -11°; S2-C3-C5-O6 20°; C3-C5-O6-H21 108°; C5-C7-C8-C9 -37°; C7-C8-C9-O10 -55°; hydrogen bond O6-H···O10 1.80 Å,0.0
2,C1-S2-C3-O4 10°; S2-C3-C5-O6 -149°; C3-C5-O6-H21 -26°; C5-C7-C8-C9 -178°; C7-C8-C9-O10 -53°; hydrogen bond O6-H···O4 2.03 Å,1.2
3,C1-S2-C3-O4 9°; S2-C3-C5-O6 -149°; C3-C5-O6-H21 -32°; C5-C7-C8-C9 -63°; C7-C8-C9-O10 77°; hydrogen bond O6-H···O4 2.02 Å; hydrogen bond O10-H···O6 1.91 Å,5.1
4,C1-S2-C3-O4 -11°; S2-C3-C5-O6 37°; C3-C5-O6-H21 -162°; C5-C7-C8-C9 179°; C7-C8-C9-O10 -53°,5.8
5,C1-S2-C3-O4 -16°; S2-C3-C5-O6 33°; C3-C5-O6-H21 -67°; C5-C7-C8-C9 175°; C7-C8-C9-O10 69°,12.9